# Calculated enthalpies of homolysis of O=[N+]([O-])c1ccc(CC=S)cc1 (gas phase, 298.15 K, ±0.5 kcal/mol)

bond: radicals formed, enthalpy of homolysis (kcal/mol)
- C-C: [CH2]c1ccc([N+](=O)[O-])cc1 + [CH]=S, 71.4
- C-N: O=[N+][O-] + S=CCc1cc[c]cc1, 73.4
- C-H: O=[N+]([O-])c1ccc([CH]C=S)cc1 + [H], 74.3
- C-C: O=[N+]([O-])c1cc[c]cc1 + [CH2]C=S, 83.2
- C-H: O=[N+]([O-])c1ccc(C[C]=S)cc1 + [H], 92.5
- C-H: O=[N+]([O-])c1c[c]c(CC=S)cc1 + [H], 113.4
- C-H: O=[N+]([O-])c1[c]cc(CC=S)cc1 + [H], 115.6